Binding of pairs of molecules, computed (gas phase, best geometry found, against the relaxed molecules far apart, from a machine-learned potential, ±0.1 kcal/mol)

pair,interaction energy (kcal/mol),closest contact
CC(=O)[O-] with Clc1ccccc1,-14.6,O···H 2.10 Å
NC(N)C(=O)O with Clc1ccccc1,-4.8,H···C 2.65 Å
CC(=O)O with CF,-6.5,H···F 1.83 Å
N/C=C/C=C/N with O=c1cc[nH]c(=O)[nH]1,-11.5,N···H 1.94 Å
O=S=O with O=CC=O,-4.3,O···H 2.53 Å
[F-] with CSSC,-24.7,F···H 1.78 Å
C=CCC(=O)Cl with Clc1ccccc1,-5.6,H···C 2.83 Å
CCSC with OC=O,-9.4,S···H 2.22 Å

19
CC(=O)[O-] and Clc1ccccc1, interaction energy -14.6 kcal/mol
C -2.9834 -1.6573 2.6368
C -1.9203 -1.1090 1.6678
O -2.2188 -1.1687 0.4491
O -0.8730 -0.6473 2.1812
H -3.3173 -2.6394 2.3024
H -2.5993 -1.7159 3.6534
H -3.8510 -0.9955 2.6187
Cl 2.2179 1.4831 -4.1977
C 1.7996 1.1082 -2.5415
C 0.5904 0.4811 -2.2709
C 0.2589 0.1879 -0.9509
C 1.1374 0.5237 0.0783
C 2.3440 1.1495 -0.2160
C 2.6878 1.4489 -1.5332
H -0.0774 0.2298 -3.0825
H -0.6770 -0.3019 -0.6853
H 0.8307 0.2758 1.0879
H 3.0296 1.4116 0.5793
H 3.6214 1.9353 -1.7769

24
NC(N)C(=O)O and Clc1ccccc1, interaction energy -4.8 kcal/mol
N -0.0638 -1.6214 0.5647
C 0.8270 -1.5677 -0.5827
N 1.3448 -2.9094 -0.7929
C 0.0424 -1.0818 -1.8060
O 0.5729 -0.5973 -2.7694
O -1.2749 -1.3060 -1.7413
H 0.3502 -2.2193 1.2677
H -0.1911 -0.7002 0.9691
H 1.6765 -0.8939 -0.4621
H 0.5873 -3.5325 -1.0496
H 2.0025 -2.9040 -1.5616
H -1.4392 -1.6246 -0.8325
Cl -3.3608 1.2607 0.3759
C -1.6677 1.5517 0.5783
C -0.8632 1.6991 -0.5448
C 0.5022 1.9076 -0.3744
C 1.0509 1.9685 0.9029
C 0.2299 1.8228 2.0175
C -1.1370 1.6131 1.8617
H -1.2957 1.6296 -1.5317
H 1.1316 2.0055 -1.2473
H 2.1116 2.1307 1.0297
H 0.6498 1.8720 3.0121
H -1.7862 1.4968 2.7168

13
CC(=O)O and CF, interaction energy -6.5 kcal/mol
C 2.5860 0.5131 -0.1799
C 1.1165 0.2300 -0.1136
O 0.4320 -0.1124 -1.0475
O 0.6324 0.4019 1.1231
H 2.9401 0.3697 -1.1937
H 2.7737 1.5342 0.1447
H 3.1143 -0.1501 0.5016
H -0.3201 0.2092 1.0976
C -2.6865 -0.6266 -0.1367
F -2.1130 -0.1510 1.0496
H -3.0599 -1.6275 0.0556
H -3.4997 0.0417 -0.4009
H -1.9157 -0.6322 -0.8998